Reaction enthalpies from bond strengths, computed (gas phase, 298.15 K, bond dissociation enthalpies in kcal/mol, ±0.5 kcal/mol)

NC(=O)CC(O)CCl + chloromethane, CCl → CC(=O)CC(O)CCl + NCl
Broken: C-N in NC(=O)CC(O)CCl 101.6, C-Cl in chloromethane, CCl 83.6
Formed: C-C in CC(=O)CC(O)CCl 86.5, N-Cl in NCl 61.3
ΔH = 185.2 - 147.8 = 37.4 kcal/mol